Computed vibrations (isolated molecules, harmonic)

c1cnc2c(c1)SCC2, C7H7NS

Frequencies (harmonic, cm-1): 142, 158, 259, 356, 421, 475, 490, 521, 594, 689, 707, 744, 801, 816, 880, 945, 986, 999, 1011, 1057, 1087, 1143, 1155, 1192, 1238, 1254, 1288, 1308, 1350, 1445, 1475, 1489, 1495, 1606, 1618, 3040, 3071, 3118, 3144, 3183, 3196, 3212
Zero-point energy: 329.9 kJ/mol
Entropy at 298.15 K (vibrations below 60 cm^-1 counted as 60): 349.1 J/(mol K)
Rotational constants (GHz): 2.964, 1.290, 0.918

c1cnc2c(c1)[nH]c1ccnnc12, C9H6N4

Frequencies (harmonic, cm-1): 105, 145, 231, 273, 297, 337, 408, 442, 444, 531, 573, 586, 618, 651, 672, 769, 770, 802, 819, 839, 874, 909, 939, 973, 987, 1032, 1052, 1088, 1122, 1139, 1196, 1216, 1245, 1269, 1330, 1351, 1394, 1444, 1452, 1468, 1530, 1587, 1615, 1651, 1671, 3180, 3193, 3194, 3210, 3212, 3677
Zero-point energy: 367.9 kJ/mol
Entropy at 298.15 K (vibrations below 60 cm^-1 counted as 60): 383.1 J/(mol K)
Rotational constants (GHz): 2.303, 0.627, 0.493

c1cnc2c(c1)ccc1nncnc12, C10H6N4

Frequencies (harmonic, cm-1): 96, 105, 221, 241, 243, 385, 407, 427, 463, 498, 526, 566, 578, 628, 635, 723, 747, 764, 794, 848, 867, 882, 913, 967, 971, 991, 1006, 1040, 1061, 1095, 1122, 1138, 1163, 1215, 1240, 1287, 1315, 1328, 1375, 1448, 1456, 1468, 1502, 1538, 1558, 1600, 1645, 1659, 3172, 3184, 3186, 3207, 3211, 3214
Zero-point energy: 382.3 kJ/mol
Entropy at 298.15 K (vibrations below 60 cm^-1 counted as 60): 394.3 J/(mol K)
Rotational constants (GHz): 1.685, 0.584, 0.434

c1cnc2c(c1)cnc1oncc12, C9H5N3O

Frequencies (harmonic, cm-1): 113, 153, 250, 260, 288, 433, 438, 490, 531, 537, 566, 634, 642, 700, 745, 773, 799, 831, 898, 903, 910, 947, 948, 983, 1004, 1037, 1073, 1126, 1179, 1223, 1234, 1309, 1330, 1340, 1392, 1406, 1457, 1481, 1519, 1565, 1616, 1631, 1670, 3159, 3172, 3185, 3216, 3262
Zero-point energy: 337.1 kJ/mol
Entropy at 298.15 K (vibrations below 60 cm^-1 counted as 60): 376.3 J/(mol K)
Rotational constants (GHz): 1.966, 0.691, 0.511

c1cnc2c(cnc3cc[nH]c32)n1, C9H6N4

Frequencies (harmonic, cm-1): 114, 149, 249, 259, 287, 443, 448, 477, 489, 538, 554, 593, 624, 638, 697, 730, 766, 783, 836, 875, 880, 901, 927, 942, 988, 1023, 1071, 1075, 1104, 1163, 1198, 1269, 1289, 1314, 1364, 1392, 1406, 1444, 1458, 1483, 1534, 1559, 1593, 1602, 1663, 3171, 3175, 3187, 3261, 3279, 3680
Zero-point energy: 370.5 kJ/mol
Entropy at 298.15 K (vibrations below 60 cm^-1 counted as 60): 379.1 J/(mol K)
Rotational constants (GHz): 1.915, 0.718, 0.522

c1cnc2c(n1)[C@H]1CCO[C@@H]21, C8H8N2O

Frequencies (harmonic, cm-1): 107, 112, 232, 281, 371, 426, 444, 556, 590, 629, 656, 755, 792, 816, 828, 869, 888, 922, 951, 974, 988, 1031, 1051, 1082, 1118, 1137, 1151, 1171, 1198, 1229, 1241, 1278, 1282, 1324, 1335, 1375, 1390, 1395, 1488, 1491, 1526, 1584, 1636, 3021, 3070, 3119, 3126, 3132, 3138, 3182, 3199
Zero-point energy: 398.9 kJ/mol
Entropy at 298.15 K (vibrations below 60 cm^-1 counted as 60): 364.6 J/(mol K)
Rotational constants (GHz): 2.529, 1.003, 0.839